# Isomers of C9H14O3, computed (isolated molecules, 298.15 K, ±0.2 kcal/mol)

isomer: relative enthalpy (kcal/mol)
O=C(/C=C/[C@H](O)C1CC1)CCO: 0.0
O=C(/C=C\[C@H](O)C1CC1)CCO: 1.6